Computed reaction thermochemistry (isolated molecules, 298.15 K, ±0.8 kcal/mol):

{"reaction": "CN(C)COC(=O)C=CP(C)C + chlorine, ClCl = CN(CCl)COC(=O)C=CP(C)C + hydrogen chloride, Cl", "delta_h_kcal_per_mol": -29.9}